Reaction enthalpies from bond strengths (computed, gas phase, 298.15 K, bond dissociation enthalpies in kcal/mol, ±0.5 kcal/mol)

CCCC(N)(C#N)C(C)(C)C + hydrogen sulfide (S) -> CCCC(N)(S)C#N + isobutane (CC(C)C)
Broken: C-C in CCCC(N)(C#N)C(C)(C)C 69.5, S-H in hydrogen sulfide (S) 90.9
Formed: C-S in CCCC(N)(S)C#N 56.2, C-H in isobutane (CC(C)C) 96.8
ΔH = 160.4 - 153.0 = 7.4 kcal/mol

COC(=O)C(C)(N)C#N + hydrogen ([H][H]) -> CC(N)(C#N)C=O + methanol (CO)
Broken: C-O in COC(=O)C(C)(N)C#N 100.4, H-H in hydrogen ([H][H]) 104.1
Formed: C-H in CC(N)(C#N)C=O 90.6, O-H in methanol (CO) 104.7
ΔH = 204.5 - 195.3 = 9.2 kcal/mol